**Electron affinities of radicals, calculated (isolated molecules, 298.15 K, from a machine-learned potential, ±2 kJ/mol)**

| radical | anion | electron affinity (kJ/mol) |
| --- | --- | --- |
| CC(=O)[CH]OCOC(C)=O | CC(=O)[CH-]OCOC(C)=O | 171.7 |
| [CH2]C(=O)Nc1ccc(C2CC2)o1 | [CH2-]C(=O)Nc1ccc(C2CC2)o1 | 181.9 |
| [CH2]C(=O)COCOC(C)=O | [CH2-]C(=O)COCOC(C)=O | 212.2 |
| [CH2]C(=O)OCOCC(C)=O | [CH2-]C(=O)OCOCC(C)=O | 217.6 |
| CC(=O)[N]c1ccc(C2CC2)o1 | CC(=O)[N-]c1ccc(C2CC2)o1 | 221.0 |
| [CH2]C(=O)ON=CC(=O)O | [CH2-]C(=O)ON=CC(=O)O | 261.2 |
| [C]#Cc1ccc2cccc(C=O)c2c1 | [C-]#Cc1ccc2cccc(C=O)c2c1 | 334.7 |
| COc1cc2ccc(C([O])=O)cc2o1 | COc1cc2ccc(C(=O)[O-])cc2o1 | 341.4 |
| CC(=O)ON=CC([O])=O | CC(=O)ON=CC(=O)[O-] | 405.8 |